Electron affinities of radicals (calculated, gas phase, 298.15 K, machine-learned potential, ±0.02 eV)

| radical | anion | electron affinity (eV) |
| --- | --- | --- |
| N#Cc1cc(F)cc(C([O])=O)c1 | N#Cc1cc(F)cc(C(=O)[O-])c1 | 4.262 |
| N#Cc1cc(C=O)cc(C([O])=O)c1 | N#Cc1cc(C=O)cc(C(=O)[O-])c1 | 4.383 |